# Enthalpies of isomers of C14H15NO2 (calculated, isolated molecules, 298.15 K, from a machine-learned potential, ±0.7 kcal/mol)

isomer                                         relative enthalpy (kcal/mol)
C=C[C@@H]1C=CCC[C@H]1c1ccc([N+](=O)[O-])cc1    64.5
CC[C@H]1C=C[C@@H](c2ccc([N+](=O)[O-])cc2)C=C1  61.4
C=C(C)C1=CCC[C@@H]1c1ccc([N+](=O)[O-])cc1      59.5
CC(=O)N[C@H]1C=C[C@@H](Oc2ccccc2)C=C1          3.0
COc1ccc([C@H]2C=C[C@@H](C(N)=O)C=C2)cc1        0.0